# Conformers (computed, isolated molecules, atoms numbered as in the SMILES, hydrogens last, from a machine-learned potential, ±0.1 kcal/mol)

## CNc1ccccc1S(=O)(=O)[C@H]1CCC[C@H](F)C[C@@H]2CCC[C@@H]21

conformer: shape, energy above the lowest (kcal/mol)
1: C1-N2-C3-C4 7°; C7-C8-S9-O10 -133°; C8-S9-C12-C13 163°; hydrogen bond N2-H···O10 2.05 Å, 0.00
2: C1-N2-C3-C4 7°; C7-C8-S9-O10 -133°; C8-S9-C12-C13 166°; hydrogen bond N2-H···O10 2.04 Å, 0.03
3: C1-N2-C3-C4 11°; C7-C8-S9-O10 -140°; C8-S9-C12-C13 155°; hydrogen bond N2-H···O10 2.00 Å, 0.31
4: C1-N2-C3-C4 13°; C7-C8-S9-O10 -164°; C8-S9-C12-C13 55°; hydrogen bond N2-H···O10 1.91 Å, 0.38
5: C1-N2-C3-C4 11°; C7-C8-S9-O10 -29°; C8-S9-C12-C13 44°; hydrogen bond N2-H···O11 1.92 Å, 2.42

## CNc1ccccc1S(=O)(=O)[C@H]1CCC[C@@H](F)C[C@H]2CCC[C@H]21

1: C1-N2-C3-C4 12°; C7-C8-S9-O10 -139°; C8-S9-C12-C13 167°; hydrogen bond N2-H···O10 2.01 Å, 0.00
2: C1-N2-C3-C4 -12°; C7-C8-S9-O10 9°; C8-S9-C12-C13 60°; hydrogen bond N2-H···O11 2.01 Å, 0.17
3: C1-N2-C3-C4 11°; C7-C8-S9-O10 -138°; C8-S9-C12-C13 169°; hydrogen bond N2-H···O10 2.01 Å, 0.66
4: C1-N2-C3-C4 -12°; C7-C8-S9-O10 149°; C8-S9-C12-C13 -76°; hydrogen bond N2-H···O10 1.96 Å, 1.43
5: C1-N2-C3-C4 11°; C7-C8-S9-O10 -28°; C8-S9-C12-C13 58°; hydrogen bond N2-H···O11 1.92 Å, 1.48

## CNc1ccccc1S(=O)(=O)c1cc([Si](C)(C)C)c(C(C)C)nn1

1: C1-N2-C3-C4 -9°; C7-C8-S9-O10 -139°; C8-S9-C12-C13 -97°; C13-C14-Si15-C16 0°; C14-C19-C20-C21 -116°; hydrogen bond N2-H···O10 2.24 Å, 0.00
2: C1-N2-C3-C4 -10°; C7-C8-S9-O10 -7°; C8-S9-C12-C13 -97°; C13-C14-Si15-C16 -120°; C14-C19-C20-C21 -115°; hydrogen bond N2-H···O11 2.21 Å, 0.00
3: C1-N2-C3-C4 11°; C7-C8-S9-O10 -144°; C8-S9-C12-C13 124°; C13-C14-Si15-C16 1°; C14-C19-C20-C21 -119°; hydrogen bond N2-H···O10 2.00 Å, 0.54

## CNc1ccccc1S(=O)(=O)c1cccc(OCc2nc[nH]n2)c1

1: C1-N2-C3-C4 8°; C7-C8-S9-O10 -17°; C8-S9-C12-C13 -104°; C15-C16-O17-C18 179°; C16-O17-C18-C19 67°; hydrogen bond N2-H···O11 1.98 Å, 0.00
2: C1-N2-C3-C4 -11°; C7-C8-S9-O10 149°; C8-S9-C12-C13 -90°; C15-C16-O17-C18 -176°; C16-O17-C18-C19 176°; hydrogen bond N2-H···O10 1.96 Å, 2.53
3: C1-N2-C3-C4 -10°; C7-C8-S9-O10 146°; C8-S9-C12-C13 -105°; C15-C16-O17-C18 5°; C16-O17-C18-C19 -80°; hydrogen bond N2-H···O10 1.98 Å, 2.87
4: C1-N2-C3-C4 9°; C7-C8-S9-O10 -12°; C8-S9-C12-C13 -75°; C15-C16-O17-C18 2°; C16-O17-C18-C19 180°; hydrogen bond N2-H···O11 2.00 Å, 2.92
5: C1-N2-C3-C4 10°; C7-C8-S9-O10 -13°; C8-S9-C12-C13 104°; C15-C16-O17-C18 -1°; C16-O17-C18-C19 180°; hydrogen bond N2-H···O11 1.99 Å, 3.36

## CNc1ccccc1S(N)(=O)=O

1: C1-N2-C3-C4 -11°; C7-C8-S9-N10 -111°; C8-S9-N10-H21 -58°; hydrogen bond N2-H···O12 2.03 Å, 0.00
2: C1-N2-C3-C4 10°; C7-C8-S9-N10 107°; C8-S9-N10-H21 134°; hydrogen bond N2-H···O12 2.01 Å, 1.59
3: C1-N2-C3-C4 -4°; C7-C8-S9-N10 53°; C8-S9-N10-H21 93°; hydrogen bond N2-H···O11 1.89 Å, 3.70

## CNc1ccccc1SC

1: C1-N2-C3-C4 -17°; C7-C8-S9-C10 -106°, 0.00
2: C1-N2-C3-C4 -117°; C7-C8-S9-C10 -121°, 5.47
3: C1-N2-C3-C4 123°; C7-C8-S9-C10 -79°, 7.18